Calculated enthalpies of homolysis (isolated molecules, 298.15 K, some bonds left out, machine-learned potential, ±1.8 kJ/mol):

CCC1CC1=O:

bond  radicals formed                        enthalpy of homolysis (kJ/mol)
C-H   [CH2]CC1CC1=O + hydrogen atom ([H])    426.1
C-H   CC[C]1CC1=O + hydrogen atom ([H])      403.2
C-H   C[CH]C1CC1=O + hydrogen atom ([H])     402.8
C-C   methyl radical ([CH3]) + [CH2]C1CC1=O  362.8

C=CC(Cl)CCOC:

bond  radicals formed                          enthalpy of homolysis (kJ/mol)
C-H   [CH]=CC(Cl)CCOC + hydrogen atom ([H])    467.3
C-H   C=[C]C(Cl)CCOC + hydrogen atom ([H])     451.8
C-H   C=CC(Cl)[CH]COC + hydrogen atom ([H])    417.4
C-C   vinyl radical ([CH]=C) + COCC[CH]Cl      414.6
C-H   [CH2]OCCC(Cl)C=C + hydrogen atom ([H])   404.1
C-H   C=CC(Cl)C[CH]OC + hydrogen atom ([H])    401.5
C-C   [CH2]C(Cl)C=C + [CH2]OC                  366.1
C-O   [CH2]CC(Cl)C=C + methoxy radical (C[O])  363.4
C-H   C=C[C](Cl)CCOC + hydrogen atom ([H])     354.5
C-O   C=CC(Cl)CC[O] + methyl radical ([CH3])   352.2
C-C   C=C[CH]Cl + [CH2]COC                     318.7
C-Cl  C=C[CH]CCOC + chlorine atom ([Cl])       301.1

Sc1cncnn1:

bond  radicals formed                       enthalpy of homolysis (kJ/mol)
C-H   Sc1cn[c]nn1 + hydrogen atom ([H])     465.2
C-H   Sc1[c]ncnn1 + hydrogen atom ([H])     438.9
S-H   [S]c1cncnn1 + hydrogen atom ([H])     365.1
C-S   sulfanyl radical ([SH]) + [c]1cncnn1  359.0

COC(=O)CP:

bond  radicals formed                      enthalpy of homolysis (kJ/mol)
C-O   methoxy radical (C[O]) + O=[C]CP     417.2
C-H   COC(=O)[CH]P + hydrogen atom ([H])   384.4
C-C   CO[C]=O + [CH2]P                     375.7
C-O   methyl radical ([CH3]) + [O]C(=O)CP  366.6
P-H   COC(=O)C[PH] + hydrogen atom ([H])   343.7
C-P   [CH2]C(=O)OC + [PH2]                 282.3

CSc1cc(C=O)on1:

bond  radicals formed                           enthalpy of homolysis (kJ/mol)
C-H   CSc1[c]c(C=O)on1 + hydrogen atom ([H])    513.9
C-C   CSc1c[c]on1 + formyl radical ([CH]=O)     425.4
C-H   [CH2]Sc1cc(C=O)on1 + hydrogen atom ([H])  402.1
C-S   C[S] + O=Cc1c[c]no1                       387.2
C-H   CSc1cc([C]=O)on1 + hydrogen atom ([H])    386.6
C-S   methyl radical ([CH3]) + O=Cc1cc([S])no1  308.1

CSCCCC(C)(C)C:

bond  radicals formed                            enthalpy of homolysis (kJ/mol)
C-H   [CH2]C(C)(C)CCCSC + hydrogen atom ([H])    426.5
C-H   CSCC[CH]C(C)(C)C + hydrogen atom ([H])     414.3
C-H   CSC[CH]CC(C)(C)C + hydrogen atom ([H])     404.1
C-H   [CH2]SCCCC(C)(C)C + hydrogen atom ([H])    389.9
C-H   CS[CH]CCC(C)(C)C + hydrogen atom ([H])     387.9
C-C   [CH2]CSC + [CH2]C(C)(C)C                   367.8
C-C   CSCCC[C](C)C + methyl radical ([CH3])      363.4
C-C   [CH2]CCSC + tert-butyl radical (C[C](C)C)  359.0
C-C   [CH2]SC + [CH2]CC(C)(C)C                   338.3
C-S   methyl radical ([CH3]) + CC(C)(C)CCC[S]    305.6
C-S   C[S] + [CH2]CCC(C)(C)C                     304.9

CCC(=S)CBr:

bond  radicals formed                         enthalpy of homolysis (kJ/mol)
C-H   [CH2]CC(=S)CBr + hydrogen atom ([H])    424.3
C-C   ethyl radical ([CH2]C) + S=[C]CBr       357.8
C-C   CC[C]=S + [CH2]Br                       341.7
C-H   C[CH]C(=S)CBr + hydrogen atom ([H])     333.8
C-H   CCC(=S)[CH]Br + hydrogen atom ([H])     333.4
C-C   methyl radical ([CH3]) + [CH2]C(=S)CBr  298.1
C-Br  [CH2]C(=S)CC + bromine atom ([Br])      213.3

CSCN=C=N:

bond  radicals formed                     enthalpy of homolysis (kJ/mol)
C-H   [CH2]SCN=C=N + hydrogen atom ([H])  394.0
N-H   CSCN=C=[N] + hydrogen atom ([H])    372.0
C-H   CS[CH]N=C=N + hydrogen atom ([H])   366.7
C-S   methyl radical ([CH3]) + N=C=NC[S]  309.4
C-N   [CH2]SC + [N]=C=N                   278.5
C-S   C[S] + [CH2]N=C=N                   274.7